## Conformers, calculated (isolated molecules, atoms numbered as in the SMILES, hydrogens last, machine-learned potential, ±0.004 eV)

### CC#Cc1[nH]cc2c1C[C@@H]([Si@@](C)(CN)CC(N)=O)CC2

conformer,shape,energy above the lowest (eV)
1,C9-C10-Si11-C12 73°; C10-Si11-C13-N14 71°; Si11-C13-N14-H34 -57°; C10-Si11-C15-C16 -172°; Si11-C15-C16-N17 85°; hydrogen bond N17-H···N14 2.16 Å,0.000
2,C9-C10-Si11-C12 -52°; C10-Si11-C13-N14 -179°; Si11-C13-N14-H34 -176°; C10-Si11-C15-C16 150°; Si11-C15-C16-N17 76°; hydrogen bond N17-H···N14 2.13 Å,0.044
3,C9-C10-Si11-C12 55°; C10-Si11-C13-N14 44°; Si11-C13-N14-H34 65°; C10-Si11-C15-C16 -56°; Si11-C15-C16-N17 103°; hydrogen bond N14-H···O18 2.14 Å,0.054
4,C9-C10-Si11-C12 -169°; C10-Si11-C13-N14 81°; Si11-C13-N14-H34 73°; C10-Si11-C15-C16 -178°; Si11-C15-C16-N17 -101°; hydrogen bond N14-H···O18 2.20 Å,0.085
5,C9-C10-Si11-C12 -173°; C10-Si11-C13-N14 58°; Si11-C13-N14-H34 60°; C10-Si11-C15-C16 -63°; Si11-C15-C16-N17 109°; hydrogen bond N14-H···O18 2.11 Å,0.125

### CC#Cc1[nH]cc2c1C[C@@H]([Si@](C)(CN)CC(N)=O)CC2

conformer,shape,energy above the lowest (eV)
1,C9-C10-Si11-C12 -47°; C10-Si11-C13-N14 180°; Si11-C13-N14-H34 -68°; C10-Si11-C15-C16 -150°; Si11-C15-C16-N17 -77°; hydrogen bond N17-H···N14 2.14 Å,0.000
2,C9-C10-Si11-C12 44°; C10-Si11-C13-N14 -70°; Si11-C13-N14-H34 169°; C10-Si11-C15-C16 167°; Si11-C15-C16-N17 96°; hydrogen bond N14-H···O18 2.22 Å,0.015
3,C9-C10-Si11-C12 -72°; C10-Si11-C13-N14 175°; Si11-C13-N14-H34 178°; C10-Si11-C15-C16 -150°; Si11-C15-C16-N17 -78°; hydrogen bond N17-H···N14 2.14 Å,0.019
4,C9-C10-Si11-C12 72°; C10-Si11-C13-N14 -69°; Si11-C13-N14-H34 -75°; C10-Si11-C15-C16 170°; Si11-C15-C16-N17 98°; hydrogen bond N14-H···O18 2.24 Å,0.029
5,C9-C10-Si11-C12 -72°; C10-Si11-C13-N14 55°; Si11-C13-N14-H34 179°; C10-Si11-C15-C16 -75°; Si11-C15-C16-N17 119°,0.049

### CC#Cc1c(F)cc(O)c(C/C=N/O)c1C(=O)O

conformer,shape,energy above the lowest (eV)
1,C7-C8-O9-H23 154°; C8-C10-C11-C12 77°; C10-C11-C12-N13 -91°; C12-N13-O14-H27 178°; C10-C15-C16-O17 47°; hydrogen bond O9-H···N13 1.97 Å,0.000
2,C7-C8-O9-H23 154°; C8-C10-C11-C12 76°; C10-C11-C12-N13 -92°; C12-N13-O14-H27 178°; C10-C15-C16-O17 50°; hydrogen bond O9-H···N13 1.97 Å,0.000
3,C7-C8-O9-H23 154°; C8-C10-C11-C12 79°; C10-C11-C12-N13 -89°; C12-N13-O14-H27 177°; C10-C15-C16-O17 31°; hydrogen bond O9-H···N13 1.95 Å,0.013
4,C7-C8-O9-H23 156°; C8-C10-C11-C12 75°; C10-C11-C12-N13 -92°; C12-N13-O14-H27 179°; C10-C15-C16-O17 -119°; hydrogen bond O9-H···N13 1.98 Å,0.045
5,C7-C8-O9-H23 158°; C8-C10-C11-C12 73°; C10-C11-C12-N13 -93°; C12-N13-O14-H27 178°; C10-C15-C16-O17 -63°; hydrogen bond O9-H···N13 1.97 Å,0.052

### CC#Cc1c(F)cc(O)c(C/C=N\O)c1C(=O)O

conformer,shape,energy above the lowest (eV)
1,C7-C8-O9-H23 163°; C8-C10-C11-C12 85°; C10-C11-C12-N13 -102°; C12-N13-O14-H27 178°; C10-C15-C16-O17 51°; hydrogen bond O9-H···O14 1.83 Å,0.000
2,C7-C8-O9-H23 -164°; C8-C10-C11-C12 -87°; C10-C11-C12-N13 102°; C12-N13-O14-H27 -177°; C10-C15-C16-O17 -33°; hydrogen bond O9-H···O14 1.80 Å,0.014
3,C7-C8-O9-H23 -167°; C8-C10-C11-C12 -82°; C10-C11-C12-N13 103°; C12-N13-O14-H27 -178°; C10-C15-C16-O17 115°; hydrogen bond O9-H···O14 1.84 Å,0.051

### CC#Cc1ccc(O[P@@](C)[C@@H](F)[Si](C)(C)C)n1C#CC1CCCC1

conformer,shape,energy above the lowest (eV)
1,C6-C7-O8-P9 -17°; C7-O8-P9-C10 155°; O8-P9-C11-F12 -59°; P9-C11-Si13-C14 54°,0.000
2,C6-C7-O8-P9 -14°; C7-O8-P9-C10 153°; O8-P9-C11-F12 -60°; P9-C11-Si13-C14 53°,0.004
3,C6-C7-O8-P9 -22°; C7-O8-P9-C10 158°; O8-P9-C11-F12 -57°; P9-C11-Si13-C14 52°,0.017
4,C6-C7-O8-P9 -5°; C7-O8-P9-C10 121°; O8-P9-C11-F12 -70°; P9-C11-Si13-C14 152°,0.039
5,C6-C7-O8-P9 76°; C7-O8-P9-C10 106°; O8-P9-C11-F12 -66°; P9-C11-Si13-C14 48°,0.049

### CC#Cc1cccc(OCC)c1

conformer,shape,energy above the lowest (eV)
1,C7-C8-O9-C10 180°; C8-O9-C10-C11 180°,0.000
2,C7-C8-O9-C10 0°; C8-O9-C10-C11 -180°,0.010
3,C7-C8-O9-C10 1°; C8-O9-C10-C11 -180°,0.010
4,C7-C8-O9-C10 -178°; C8-O9-C10-C11 79°,0.050